## Calculated electron affinities of radicals (isolated molecules, 298.15 K, machine-learned potential, ±0.02 eV)

radical,anion,electron affinity (eV)
[CH2]C(=O)NCS(=O)(=O)NCO,[CH2-]C(=O)NCS(=O)(=O)NCO,2.763
CC(=O)[N]CS(=O)(=O)NCO,CC(=O)[N-]CS(=O)(=O)NCO,3.902
CC(=O)N[CH]S(=O)(=O)NCO,CC(=O)N[CH-]S(=O)(=O)NCO,2.395
CC(=O)NCS(=O)(=O)[N]CO,CC(=O)NCS(=O)(=O)[N-]CO,3.654
CC(=O)NCS(=O)(=O)NC[O],CC(=O)NCS(=O)(=O)NC[O-],3.730
[CH2]S(=O)(=O)c1ccc(C(F)(F)F)cc1,[CH2-]S(=O)(=O)c1ccc(C(F)(F)F)cc1,2.706
CN(c1ccc([N]N)c2nc(C#N)[nH]c12)C1CCCSC1Cl,CN(c1ccc([N-]N)c2nc(C#N)[nH]c12)C1CCCSC1Cl,1.878
CN(c1ccc(N[NH])c2nc(C#N)[nH]c12)C1CCCSC1Cl,CN(c1ccc(N[NH-])c2nc(C#N)[nH]c12)C1CCCSC1Cl,1.206
CN(c1ccc(NN)c2c1[N]C(C#N)=N2)C1CCCSC1Cl,CN(c1ccc(NN)c2nc(C#N)[n-]c12)C1CCCSC1Cl,2.982
[NH]C(=O)CNC(=O)NCF,[NH-]C(=O)CNC(=O)NCF,3.712
NC(=O)[CH]NC(=O)NCF,NC(=O)[CH-]NC(=O)NCF,1.866
NC(=O)C[N]C(=O)NCF,NC(=O)C[N-]C(=O)NCF,3.317
NC(=O)CNC(=O)[N]CF,NC(=O)CNC(=O)[N-]CF,3.298